Bond dissociation enthalpy by substituent, calculated (gas phase, 298.15 K, machine-learned potential, ±0.02 eV)

substituent: molecule; product; bond dissociation enthalpy (eV)
mercapto: CSCN(C)C(=O)CS; CSCN(C)C(=O)[CH]S + [H]; 3.648
vinyl: C=CCC(=O)N(C)CSC; C=C[CH]C(=O)N(C)CSC + [H]; 3.694
chloro: CSCN(C)C(=O)CCl; CSCN(C)C(=O)[CH]Cl + [H]; 4.064
methyl: CCC(=O)N(C)CSC; C[CH]C(=O)N(C)CSC + [H]; 4.078
acetoxy: CSCN(C)C(=O)COC(C)=O; CSCN(C)C(=O)[CH]OC(C)=O + [H]; 4.106
bromo: CSCN(C)C(=O)CBr; CSCN(C)C(=O)[CH]Br + [H]; 4.137
aminomethyl: CSCN(C)C(=O)CCN; CSCN(C)C(=O)[CH]CN + [H]; 4.203
nitro: CSCN(C)C(=O)C[N+](=O)[O-]; CSCN(C)C(=O)[CH][N+](=O)[O-] + [H]; 4.213

propynyl: CC#CC(F)COC; CC#C[C](F)COC + [H]; 3.842
ethynyl: C#CC(F)COC; C#C[C](F)COC + [H]; 3.851
trimethylsilyl: COCC(F)[Si](C)(C)C; COC[C](F)[Si](C)(C)C + [H]; 4.070
bromo: COCC(F)Br; COC[C](F)Br + [H]; 4.301
H: COCCF; COC[CH]F + [H]; 4.333
acetamido: COCC(F)NC(C)=O; COC[C](F)NC(C)=O + [H]; 4.390
fluoro: COCC(F)F; COC[C](F)F + [H]; 4.429

trimethylsilyl: COC(=O)c1ncccc1[Si](C)(C)C; COC(=O)c1ncc[c]c1[Si](C)(C)C + [H]; 4.768
cyclopropyl: COC(=O)c1ncccc1C1CC1; COC(=O)c1ncc[c]c1C1CC1 + [H]; 4.840
ethyl: CCc1cccnc1C(=O)OC; CCc1[c]ccnc1C(=O)OC + [H]; 4.866
H: 2-methoxycarbonylpyridine, COC(=O)c1ccccn1; COC(=O)c1c[c]ccn1 + [H]; 4.872
acetamido: COC(=O)c1ncccc1NC(C)=O; COC(=O)c1ncc[c]c1NC(C)=O + [H]; 4.875
bromo: COC(=O)c1ncccc1Br; COC(=O)c1ncc[c]c1Br + [H]; 4.927
oxiranyl: COC(=O)c1ncccc1C1CO1; COC(=O)c1ncc[c]c1C1CO1 + [H]; 4.940
cyano: COC(=O)c1ncccc1C#N; COC(=O)c1ncc[c]c1C#N + [H]; 4.962